## Calculated tautomeric equilibria (gas phase, 298.15 K, from a machine-learned potential, ±3 kJ/mol)

tautomer A: tautomer B | ΔH (A to B) (kJ/mol) | ΔG (A to B) (kJ/mol)
- N#CC(=CO)N=C(O)c1ccccc1: N#CC(C=O)NC(=O)c1ccccc1 | -27 | -30
- N#CC(C=O)N=C(O)c1ccccc1: N#CC(C=O)NC(=O)c1ccccc1 | -51 | -53
- N#CC(=CO)NC(=O)c1ccccc1: N#CC(C=O)NC(=O)c1ccccc1 | 14 | 10
- N#Cc1ccc(C2C(O)=NC(O)=C2C(F)F)cc1: N#Cc1ccc(C2C(=O)NC(=O)C2C(F)F)cc1 | -126 | -124
- N#Cc1ccc(C2C(O)=NC(=O)C2C(F)F)cc1: N#Cc1ccc(C2C(=O)NC(=O)C2C(F)F)cc1 | -63 | -63
- N#Cc1ccc(C2C(=O)N=C(O)C2C(F)F)cc1: N#Cc1ccc(C2C(=O)NC(=O)C2C(F)F)cc1 | -69 | -69
- N#Cc1ccc(-c2c(O)[nH]c(O)c2C(F)F)cc1: N#Cc1ccc(C2C(=O)NC(=O)C2C(F)F)cc1 | -116 | -114